Geometry, computed (isolated molecules, Å, at the energy minimum)

52
C16H28F2N2O2SSi
H 4.0322 1.6744 -1.4249
C -1.5939 3.3906 0.7339
C 0.5775 1.2892 -1.5496
C 3.2323 -0.0766 -2.3987
Si -0.2834 -1.9727 1.1378
H 2.1277 1.3040 -0.0705
H -0.3674 1.5254 2.7199
F -0.1130 3.5659 -1.5357
H 2.8057 -0.8402 -0.4119
H -4.9126 0.9701 1.0708
O -2.9935 -0.8776 1.0765
C 0.1388 -0.1115 -1.0899
H -3.7080 1.6630 2.2030
H -3.9971 2.4389 0.6125
C 2.5683 -1.0758 -1.4523
H 1.3852 -3.5999 1.8705
H -0.8235 -3.1201 3.2008
H 0.8855 -1.2073 -2.7501
H 0.7086 -2.1621 -1.3143
H 0.8330 0.1531 0.9508
H 2.1156 -2.0028 1.8386
O -2.9415 0.4778 -0.9991
H -1.2947 0.1804 2.8188
C -0.8829 -2.0668 2.9148
N -2.2741 4.2761 1.0321
N -1.2020 1.0776 2.3630
H -1.9142 -1.7514 3.0562
S -2.8115 0.3945 0.4295
C -1.1137 0.9143 0.9245
H 2.7821 -0.1987 -3.3847
H 0.2616 2.5157 0.7922
F 0.5907 1.2810 -2.9484
H -1.6633 -2.5551 -0.8607
H 3.0893 2.0256 -2.8529
C 1.4534 -2.6765 1.2902
C 3.1291 1.3913 -1.9688
C 1.9550 1.7383 -1.0557
C -3.9696 1.5062 1.1624
H -0.2300 -1.5251 3.6029
H -2.1977 -3.4170 0.5655
C -0.5001 2.2887 -1.1717
H -0.7403 -3.9486 -0.2873
H -1.4185 2.0573 -1.7053
C -1.3128 -3.0756 0.0302
H 1.9324 -2.9201 0.3452
C 1.0573 -1.1947 -1.6723
C -0.7107 2.2889 0.3406
H -0.8344 -0.2744 -1.5571
H 1.9465 2.8201 -0.9229
C -0.0916 -0.1663 0.4479
H 4.2873 -0.3305 -2.5080
H 3.0009 -2.0609 -1.6383
SMILES: C[Si](C)(C)[C@H]1[C@@H]2CCCCC[C@]2(F)[C@H](F)[C@@H](C#N)[C@@]1(N)S(C)(=O)=O

48
C16H26BNO3Si
H 4.0343 -0.9504 1.7119
C 2.7842 -1.0741 -1.3192
C 0.3181 0.1786 2.1534
H -2.6391 -1.5488 2.6477
B -0.2023 -1.6600 3.9292
C -2.2129 3.1357 -2.8925
H 1.1218 0.5604 2.7934
H 1.6283 -0.9870 4.0791
C -0.9315 -0.3455 -2.0120
H 1.6408 2.3784 0.3887
C -0.2263 -1.2773 0.1627
N -0.7688 -0.2110 -0.6702
C -1.5882 0.8101 -2.7050
C 0.8939 -0.7461 1.0703
C 3.7972 0.0491 1.3428
H -0.6141 -3.2652 4.9290
C -1.3338 -1.9423 0.9829
C -1.5946 2.1070 -2.1901
C -2.1974 0.5567 -3.9330
H 1.3099 -1.6298 1.5766
H -0.9191 -2.8381 1.4531
H 1.9548 -1.1404 -2.0256
H -2.2013 4.1405 -2.4948
O 1.0786 -1.6975 4.4102
O -1.0452 -2.6528 4.3287
H -1.0898 2.3348 -1.2603
C -0.7654 -0.5171 2.9880
H 3.6517 -0.6784 -1.8504
H -0.1061 1.0727 1.6821
H -2.3898 -0.1656 1.6035
H -3.3042 1.3764 -5.5739
C -1.8844 -1.0205 2.0667
H -1.2005 0.2242 3.6718
H 3.5862 0.6859 2.2043
H 2.9321 2.2170 -0.7959
C -2.8344 2.8732 -4.1079
C -2.8255 1.5817 -4.6271
H -3.3163 3.6729 -4.6523
H -1.2454 0.5501 -0.2211
H 0.1799 -2.0019 -0.5407
O -0.5628 -1.3310 -2.6337
H 3.0282 -2.0884 -0.9973
Si 2.3600 0.0057 0.1404
C 2.0142 1.7556 -0.4265
H -2.1633 -0.4499 -4.3238
H -2.1288 -2.2694 0.3108
H 4.6933 0.4444 0.8614
H 1.2839 1.7772 -1.2353
SMILES: C[Si](C)(C)[C@H]1C[C@H](B(O)O)CC[C@H]1NC(=O)c1ccccc1

48
C16H26BNO3Si
H -2.6293 1.6598 -2.1385
O -0.3268 -3.1815 0.3037
H -1.6526 -1.9536 -1.7983
H 2.5585 -0.4349 0.5323
H -3.0946 2.6519 2.4969
H 4.9502 -0.9460 0.5074
H -0.4336 1.2939 -4.5767
H -0.6534 4.4382 -3.5593
B -0.9709 2.5632 -3.1958
Si -1.1179 1.2084 2.0721
C 0.4564 -2.2533 0.1678
H -1.7291 3.6152 1.9351
H 1.0976 2.2082 1.5035
C 3.7433 -4.0696 -0.0091
C -1.0275 1.7852 -0.7422
H -2.7004 -0.4090 3.0927
O -1.0103 3.8839 -2.8617
H 5.7291 -3.2689 0.1658
H 4.0794 -5.0868 -0.1507
C -2.0129 2.7739 2.5695
C 2.3845 -3.7855 0.0012
H -1.2577 2.8151 -0.4651
H -1.7771 3.0444 3.6001
H -0.2017 -0.1237 -2.6197
C -1.6314 -0.2063 3.1772
H 0.0685 1.7218 -0.7411
O -0.4354 2.2369 -4.4110
H -2.7055 0.9509 0.2684
H -1.6976 -0.1669 -3.5376
N 0.0397 -0.9714 0.0084
H 1.2855 0.5706 2.1533
C 4.2344 -1.7414 0.3559
H 1.6450 -4.5633 -0.1216
H 0.7161 -0.2796 -0.2587
C -1.8797 -0.9196 -1.5365
H 0.9427 1.9180 3.2309
C -1.3759 -0.6449 -0.1179
H -1.8952 -1.3152 0.5660
C -1.6154 0.8126 0.2900
H -2.9681 -0.8131 -1.5352
C -1.5405 1.5105 -2.1654
H -1.4193 0.0222 4.2229
C 0.7243 1.5005 2.2462
C -1.2822 0.0508 -2.5491
C 4.6712 -3.0477 0.1679
C 1.9397 -2.4759 0.1774
C 2.8736 -1.4552 0.3586
H -1.0974 -1.1228 2.9200
SMILES: C[Si](C)(C)[C@H]1C[C@@H](B(O)O)CC[C@H]1NC(=O)c1ccccc1

48
C16H26BNO3Si
H 2.7633 0.7576 -2.4334
H -0.5720 1.6799 3.1057
C 2.7726 -4.6448 -1.2707
H 2.7896 0.1498 -0.7753
H 2.0755 3.4805 -1.9607
Si 0.7722 1.5277 -1.1949
C 0.5438 -4.9977 -2.1108
C 2.1465 0.3373 -1.6365
H 1.7696 -0.6252 -1.9826
C -2.3508 0.7869 2.3128
H 0.7407 0.7746 1.1360
H -3.1958 1.0837 1.6845
H -2.7681 0.5237 3.2865
C 2.3286 -3.5448 -0.5501
H 0.7690 4.0089 -0.9022
H 2.2267 3.2890 -0.2168
C 0.5883 -1.9507 0.1816
H -3.6815 4.3730 3.0263
H -0.0739 3.1269 1.1654
H -0.8811 -1.5708 -1.1591
C 1.5242 3.2366 -1.0509
H -0.9492 -3.6283 -1.4275
C -1.3964 1.9750 2.4432
H -0.9339 0.5579 -2.7395
C 1.8810 -5.3727 -2.0533
H -0.1561 -5.5710 -2.7019
O -3.3802 3.5409 2.6542
H -0.0616 1.8819 -3.4991
C 0.1007 -3.8886 -1.3983
H -0.5645 3.9279 4.0308
C -0.0541 1.0859 0.4495
B -2.0922 3.2707 3.0085
H 2.2251 -6.2329 -2.6097
C -0.7738 2.2940 1.0691
H -1.8644 0.2335 -0.3106
H 3.8115 -4.9380 -1.2203
O 1.2133 -1.6121 1.1762
O -1.4580 4.1865 3.8066
H -2.3660 -1.2472 1.5793
H 2.9997 -2.9742 0.0754
N -0.4822 -1.2670 -0.2905
C -1.0488 -0.0805 0.3493
H -0.8589 -0.7766 2.3622
H -1.5707 2.6357 0.3965
C -1.6572 -0.4259 1.7060
H -1.3328 2.2274 -2.3303
C -0.5105 1.5481 -2.5619
C 0.9927 -3.1526 -0.6185
SMILES: C[Si](C)(C)[C@H]1C[C@@H](B(O)O)CC[C@@H]1NC(=O)c1ccccc1